Conformers, computed (isolated molecules, atoms numbered as in the SMILES, hydrogens last, from a machine-learned potential, ±0.004 eV):

CS[C@H](O)/C=C/CCO

conformer	shape	relative energy (eV)
1	C1-S2-C3-O4 64°; S2-C3-O4-H14 48°; S2-C3-C5-C6 -105°; C5-C6-C7-C8 -102°; C6-C7-C8-O9 62°	0.000
2	C1-S2-C3-O4 -61°; S2-C3-O4-H14 -56°; S2-C3-C5-C6 -115°; C5-C6-C7-C8 -104°; C6-C7-C8-O9 64°	0.003
3	C1-S2-C3-O4 -59°; S2-C3-O4-H14 -54°; S2-C3-C5-C6 -117°; C5-C6-C7-C8 107°; C6-C7-C8-O9 -64°	0.009
4	C1-S2-C3-O4 65°; S2-C3-O4-H14 49°; S2-C3-C5-C6 118°; C5-C6-C7-C8 -13°; C6-C7-C8-O9 -66°	0.017
5	C1-S2-C3-O4 -65°; S2-C3-O4-H14 -52°; S2-C3-C5-C6 125°; C5-C6-C7-C8 -112°; C6-C7-C8-O9 -61°	0.031

CS[C@H](O)/C=C\CCO

conformer	shape	relative energy (eV)
1	C1-S2-C3-O4 72°; S2-C3-O4-H14 49°; S2-C3-C5-C6 -75°; C5-C6-C7-C8 113°; C6-C7-C8-O9 -56°	0.000
2	C1-S2-C3-O4 64°; S2-C3-O4-H14 50°; S2-C3-C5-C6 -106°; C5-C6-C7-C8 92°; C6-C7-C8-O9 -72°	0.017
3	C1-S2-C3-O4 62°; S2-C3-O4-H14 53°; S2-C3-C5-C6 -128°; C5-C6-C7-C8 -85°; C6-C7-C8-O9 71°; hydrogen bond O9-H···O4 2.20 Å	0.025
4	C1-S2-C3-O4 68°; S2-C3-O4-H14 -79°; S2-C3-C5-C6 141°; C5-C6-C7-C8 -93°; C6-C7-C8-O9 59°; hydrogen bond O4-H···O9 1.92 Å	0.040
5	C1-S2-C3-O4 69°; S2-C3-O4-H14 49°; S2-C3-C5-C6 -78°; C5-C6-C7-C8 105°; C6-C7-C8-O9 60°	0.100